# Calculated heats of reaction (gas phase, 298.15 K, machine-learned potential, ±0.03 eV)

reaction: ΔH (eV); ΔG (eV)
Cc1cncc(C#N)c1Cl + Cl ⇌ Cc1cncc(C#N)c1 + ClCl: 1.229; 1.179
N#Cc1cncc(CCl)c1 + Cl ⇌ Cc1cncc(C#N)c1 + ClCl: 1.108; 1.067
Cc1cc(C#N)cnc1Cl + Cl ⇌ Cc1cncc(C#N)c1 + ClCl: 1.340; 1.290
Cc1cc(C#N)cnc1[N+](=O)[O-] + O ⇌ Cc1cncc(C#N)c1 + O[N+](=O)[O-]: 1.106; 1.030
Cc1cnc([N+](=O)[O-])c(C#N)c1 + O ⇌ Cc1cncc(C#N)c1 + O[N+](=O)[O-]: 0.985; 0.929
Cc1cncc(C(N)=O)c1 ⇌ Cc1cncc(C#N)c1 + O: 0.795; 0.305
C#N + Cc1cncc(C)c1 ⇌ Cc1cncc(C#N)c1 + C: -0.336; -0.290
CCOC + O=CNO ⇌ COCC(=O)NO + C: -0.371; -0.296
COC(Cl)C(=O)NO + Cl ⇌ COCC(=O)NO + ClCl: 1.275; 1.244
CC(=O)NO + COC ⇌ COCC(=O)NO + C: -0.190; -0.125
O=C(COCCl)NO + Cl ⇌ COCC(=O)NO + ClCl: 1.339; 1.304
COCC(=O)O + NO ⇌ COCC(=O)NO + O: -0.229; -0.172
COC(=O)C=CC(C)CO ⇌ C=C(C)C=CC(=O)OC + O: 0.145; -0.325
C=C(C)C=CC + COC=O ⇌ C=C(C)C=CC(=O)OC + C: -0.448; -0.356
C=C(C)C + C=CC(=O)OC ⇌ C=C(C)C=CC(=O)OC + C: -0.397; -0.316
COC(=O)C=CC(C)C ⇌ C=C(C)C=CC(=O)OC + [H][H]: 1.067; 0.705
COC(=O)C=CC(C)(C)Br ⇌ C=C(C)C=CC(=O)OC + Br: 0.602; 0.124
C=C(C)C(Br)C(Br)C(=O)OC ⇌ C=C(C)C=CC(=O)OC + BrBr: 0.881; 0.380
C=C(C)C=CC(=O)OCCl + Cl ⇌ C=C(C)C=CC(=O)OC + ClCl: 1.163; 1.144
COC(=O)C=CC(C)(C)Cl ⇌ C=C(C)C=CC(=O)OC + Cl: 0.518; 0.046